# Reaction energies (computed, gas phase, 298.15 K, from a machine-learned potential, ±0.8 kcal/mol)

reaction	type	heat of reaction (kcal/mol)	Gibbs energy of reaction (kcal/mol)
NCCC(=S)OC[N+](=O)[O-] + chlorine, ClCl ⇌ NCC(Cl)C(=S)OC[N+](=O)[O-] + hydrogen chloride, Cl	chlorination of a saturated carbon	-25.1	-24.3
NCCC(=S)OC[N+](=O)[O-] + chlorine, ClCl ⇌ NC(Cl)CC(=S)OC[N+](=O)[O-] + hydrogen chloride, Cl	chlorination of a saturated carbon	-33.5	-32.8
NCCC(=S)OCc1ccc(N)cc1 + chlorine, ClCl ⇌ NCCC(=S)OCc1ccc(N)c(Cl)c1 + hydrogen chloride, Cl	chlorination of the aromatic ring	-30.4	-29.8
NCCC(=S)OCc1ccc(N)cc1 + methane, C ⇌ CCCN + Nc1ccc(COC=S)cc1	exchange of groups with methane	9.0	5.9
NCCOC(=S)CC(=O)O + chlorine, ClCl ⇌ NC(Cl)COC(=S)CC(=O)O + hydrogen chloride, Cl	chlorination of a saturated carbon	-32.7	-32.2
NCCOC(=S)CC(=O)O + methane, C ⇌ acetic acid, CC(=O)O + CC(=S)OCCN	exchange of groups with methane	0.3	-3.2
NCCOC(=S)COC(F)(F)F + chlorine, ClCl ⇌ NCCOC(=S)C(Cl)OC(F)(F)F + hydrogen chloride, Cl	chlorination of a saturated carbon	-25.3	-24.9
NCCOC(=S)COC(F)(F)F + chlorine, ClCl ⇌ NC(Cl)COC(=S)COC(F)(F)F + hydrogen chloride, Cl	chlorination of a saturated carbon	-34.2	-33.3
NCCOC(=S)COc1ccccc1 + nitric acid, O[N+](=O)[O-] ⇌ NCCOC(=S)COc1ccccc1[N+](=O)[O-] + water, O	nitration of the aromatic ring with nitric acid	-27.5	-25.6
NCCOC(=S)COc1ccccc1 + chlorine, ClCl ⇌ NCCOC(=S)COc1ccccc1Cl + hydrogen chloride, Cl	chlorination of the aromatic ring	-29.5	-28.1
NCCOC(=S)Cc1ccc(C(F)(F)F)cc1 + chlorine, ClCl ⇌ NCC(Cl)OC(=S)Cc1ccc(C(F)(F)F)cc1 + hydrogen chloride, Cl	chlorination of a saturated carbon	-29.6	-28.5
NCCOC(=S)Cc1ccc(C(F)(F)F)cc1 + methane, C ⇌ CC(=S)OCCN + Cc1ccc(C(F)(F)F)cc1	exchange of groups with methane	2.2	-2.0